**Computed isomers (isolated molecules, 298.15 K, from a machine-learned potential, ±1.2 kJ/mol)**

C9H17N3O2:

| isomer | relative enthalpy (kJ/mol) |
| --- | --- |
| CC(=O)N[C@@H]1CCC[C@@H](NC(C)=O)N1 | 0.0 |
| CC(=O)N[C@H]1CCC[C@@H](NC(C)=O)N1 | 6.4 |

C11H21N:

| isomer | relative enthalpy (kJ/mol) |
| --- | --- |
| C=C[C@@H](CN)C[C@@H](C=C)C(C)C | 0.0 |
| C=C[C@@H](CN)C[C@H](C=C)C(C)C | 4.4 |

C4H13NO2Si:

| isomer | relative enthalpy (kJ/mol) |
| --- | --- |
| CN(C)CO[SiH2]CO | 40.8 |
| NC[SiH2]OCCCO | 0.0 |

C13H25N7O2S:

| isomer | relative enthalpy (kJ/mol) |
| --- | --- |
| CNc1[nH]cnc1NO[C@@H](O)S[C@@]12C[C@@H](N)CN[C@H]1CCCN2 | 25.2 |
| CNc1[nH]cnc1NO[C@@H](O)S[C@@]12C[C@H](N)CN[C@H]1CCCN2 | 20.5 |
| CNc1[nH]cnc1NO[C@@H](O)S[C@]12C[C@@H](N)CN[C@@H]1CCCN2 | 0.0 |
| CNc1[nH]cnc1NO[C@@H](O)S[C@@]12C[C@H](N)CN[C@@H]1CCCN2 | 30.4 |